Enthalpies of isomers (calculated, isolated molecules, 298.15 K)

C11H13NO (±1 kJ/mol):

isomer: relative enthalpy (kJ/mol)
C=C[C@H](O)/C=C\c1ccc(N)cc1: 8.0
C=C[C@H](O)/C=C/c1ccc(N)cc1: 0.0

C9H7F3O3S (±3 kJ/mol):

O=C(COC(F)(F)F)C(=O)Cc1cccs1: 128.6
O=C(/C=C(\O)c1cccs1)COC(F)(F)F: 80.4
O=C1OC[C@H](OC(F)(F)F)[C@H]1c1cccs1: 58.2
CSc1ccc(C(=O)O)cc1OC(F)(F)F: 0.0

C9H14O (±0.8 kJ/mol):

C=C(C)/C=C\C(=O)CCC: 25.9
C=C(C)/C=C/C(=O)CCC: 0.0

C13H16ClFN2O3 (±1.3 kJ/mol):

CC(C)(C/C=N\O)c1cc(NO)c(Cl)c([C@H](F)C=O)c1: 2.0
CC(C)(C/C=N/O)c1cc(NO)c(Cl)c([C@H](F)C=O)c1: 0.0

C13H17ClN2O3S (±1.3 kJ/mol):

COc1ccc(Cl)c(/N=C\C2(S(N)(=O)=O)CCCC2)c1: 16.4
COc1ccc(Cl)c(/N=C/C2(S(N)(=O)=O)CCCC2)c1: 0.0

C10H11N3O2 (±1 kJ/mol):

CC(=O)N/C=N/C(=O)Cc1ccncc1: 5.5
CC(=O)N/C=N\C(=O)Cc1ccncc1: 0.0